## Calculated electron affinities of radicals (gas phase, 298.15 K, from a machine-learned potential, ±0.5 kcal/mol)

radical: anion | electron affinity (kcal/mol)
- C#CC1CCCC([NH])N1: C#CC1CCCC([NH-])N1 | 29.7
- C#CC1CCCC(N)[N]1: C#CC1CCCC(N)[N-]1 | 30.6
- [C]#CC1CCCC(N)N1: [C-]#CC1CCCC(N)N1 | 73.4